Calculated positions (Å), relaxed molecules. Atoms in no particular order

12
C3H7BrO
C -0.048 -0.583 -0.356
H -1.571 -0.428 1.174
C 0.797 0.597 0.045
C -1.496 -0.475 0.090
H 0.323 1.549 -0.189
H -1.967 0.417 -0.323
H -2.062 -1.339 -0.253
H 0.421 -1.486 0.035
H 2.585 1.226 -0.279
O 2.048 0.469 -0.526
H 0.011 -0.634 -1.446
Br 0.962 0.687 2.027

Bonds of each atom but hydrogen, with their lengths:
C1: C3 1.506, C4 1.519, H8 1.090, H11 1.093
C3: C1 1.506, H5 1.089, O10 1.381, Br12 1.991
C4: C1 1.519, H2 1.088, H6 1.090, H7 1.088
O10: C3 1.381, H9 0.960
Br12: C3 1.991

SMILES: CC[C@H](O)Br

Atoms in the order of the SMILES: C4, C1, C3, O10, Br12

---

22
C5H14S2Si
H 1.482 4.717 0.979
S 1.699 -0.110 -0.932
H 1.515 3.861 3.231
C -0.876 -1.267 -0.835
H 0.459 -1.086 0.862
H -0.493 -2.732 -2.375
H 2.633 1.931 1.242
H 0.985 -2.257 -0.344
H 1.170 1.200 1.924
C -1.803 -2.164 -0.022
H -1.453 -3.198 -0.043
S 0.917 1.695 -0.419
H -1.838 -1.650 -2.733
H -2.814 -2.147 -0.430
C -0.842 -1.701 -2.293
H -0.494 3.711 1.914
Si 0.979 3.659 1.872
H -1.250 -0.240 -0.781
H -1.853 -1.845 1.020
H -0.177 -1.070 -2.879
C 1.543 1.974 1.254
C 0.512 -1.280 -0.209

Bonds of each atom but hydrogen, with their lengths:
S2: S12 2.033, C22 1.817
C4: C10 1.525, C15 1.522, H18 1.094, C22 1.523
C10: C4 1.525, H11 1.092, H14 1.090, H19 1.091
S12: S2 2.033, C21 1.808
C15: C4 1.522, H6 1.092, H13 1.090, H20 1.088
Si17: H1 1.473, H3 1.475, H16 1.475, C21 1.881
C21: H7 1.091, H9 1.090, S12 1.808, Si17 1.881
C22: S2 1.817, C4 1.523, H5 1.090, H8 1.094

SMILES: CC(C)CSSC[SiH3]

Atoms in the order of the SMILES: C10, C4, C15, C22, S2, S12, C21, Si17